## Tautomers (calculated, isolated molecules, 298.15 K, ±2 kJ/mol)

tautomer A: tautomer B | ΔH (A to B) (kJ/mol) | ΔG (A to B) (kJ/mol)
- C=CCNC(=O)CC(=O)OC: C=CCNC(O)=CC(=O)OC | 31.5 | 35.3
- C=CCNC(=O)CC(=O)OC: C=CCN=C(O)C=C(O)OC | 103.3 | 109.3
- C=CCNC(=O)CC(=O)OC: C=CCNC(=O)C=C(O)OC | 43.8 | 46.9
- C=CCNC(=O)CC(=O)OC: C=CCN=C(O)CC(=O)OC | 58.7 | 60.9